Reaction enthalpies from bond strengths, calculated (isolated molecules, 298.15 K, bond dissociation enthalpies in kJ/mol, from a machine-learned potential, ±2 kJ/mol):

NCCC(O)CO + CCl (chloromethane) -> CC(O)(CO)CCN + Cl (hydrogen chloride)
Broken: C-H in NCCC(O)CO 390.4, C-Cl in CCl (chloromethane) 349.7
Formed: C-C in CC(O)(CO)CCN 359.5, H-Cl in Cl (hydrogen chloride) 431.1
ΔH = 740.1 - 790.6 = -50.5 kJ/mol